## Computed isomers of C10H15FN6O2S (isolated molecules, 298.15 K, ±0.3 kcal/mol)

| isomer | ΔH relative to the lowest isomer listed (kcal/mol) |
| --- | --- |
| C=CCc1nnc(N(C)C/C(F)=N/[C@@H]2O[C@@]2(S)NN)o1 | 0.8 |
| C=CCc1nnc(N(C)C/C(F)=N/[C@@H]2O[C@]2(S)NN)o1 | 0.0 |
| C=CCc1nnc(N(C)C/C(F)=N\[C@@H]2O[C@@]2(S)NN)o1 | 5.3 |
| C=CCc1nnc(N(C)C/C(F)=N\[C@@H]2O[C@]2(S)NN)o1 | 3.7 |